Distorted molecules: calculated positions (Å) and forces (kJ/mol/Å, ±0.9); atoms in the order of the SMILES, hydrogens last

COC(=O)/C=C(\C)[N+](=O)[O-]

Energy above the relaxed shape: 640.6 kJ/mol

Positions:
C1 2.371 1.533 1.430
O2 1.087 1.399 1.403
C3 0.908 0.393 0.251
O4 1.686 -0.344 -0.159
C5 -0.554 0.213 0.191
C6 -1.268 -0.721 -0.453
C7 -0.743 -1.617 -1.327
N8 -2.745 -0.590 -0.654
O9 -3.332 -1.584 -1.189
O10 -3.270 0.485 0.288
H11 2.679 2.624 1.988
H12 3.060 2.041 0.445
H13 2.913 0.748 2.005
H14 -1.209 1.025 0.796
H15 -1.100 -2.686 -0.948
H16 0.433 -1.622 -1.125
H17 -1.211 -1.487 -2.639

Forces:
C1 835.9 613.7 154.8
O2 -314.6 -237.5 -430.2
C3 -496.5 121.7 426.4
O4 360.3 -101.9 -143.3
C5 -308.3 327.4 192.0
C6 -157.8 385.4 -4.6
C7 255.1 -580.6 -404.4
N8 -183.7 54.1 441.0
O9 104.0 392.2 154.0
O10 86.9 -424.4 -423.4
H11 -113.7 -277.3 -41.7
H12 -220.0 -242.9 174.4
H13 -9.4 42.7 -89.6
H14 180.1 -203.2 -148.2
H15 60.5 174.9 -128.9
H16 -251.7 -7.7 -134.8
H17 172.7 -36.6 406.5

Bond to hydrogen, length, relaxed length, force on H away from its neighbour:
C1–H11 1.264 1.083 -285.6
C1–H12 1.305 1.087 -342.3
C1–H13 1.114 1.087 -80.9
C5–H14 1.206 1.078 -309.0
C7–H15 1.189 1.088 -216.5
C7–H16 1.193 1.083 -270.9
C7–H17 1.399 1.089 -442.4

C=C(CO/C=C/CC)[N+](=O)[O-]

Energy above the relaxed shape: 153.1 kJ/mol

Positions:
C1 -1.038 -2.755 -2.003
C2 -0.467 -1.606 -2.166
C3 -0.216 -0.537 -1.209
O4 -0.838 -0.951 -0.094
C5 -0.698 -0.187 1.099
C6 -0.094 0.971 1.105
C7 0.017 1.936 2.363
C8 1.487 1.988 2.824
N9 0.251 -1.341 -3.514
O10 0.016 -2.148 -4.440
O11 0.748 -0.268 -3.529
H12 -1.511 -2.956 -1.147
H13 -1.224 -3.437 -2.844
H14 0.860 -0.421 -1.035
H15 -0.537 0.402 -1.523
H16 -1.219 -0.605 1.964
H17 0.400 1.452 0.165
H18 -0.584 1.396 3.141
H19 -0.451 2.801 2.120
H20 1.388 2.720 3.716
H21 2.086 2.603 2.103
H22 1.873 1.086 3.180

Forces:
C1 -25.8 -105.3 -307.5
C2 211.6 32.8 -246.8
C3 181.5 -37.3 17.1
O4 -142.4 -44.2 420.0
C5 -63.9 -111.5 -180.9
C6 161.4 367.3 -22.0
C7 94.8 -602.8 -31.1
C8 -173.7 477.7 68.5
N9 -394.4 -275.6 95.6
O10 120.3 138.3 90.5
O11 190.5 184.0 -129.1
H12 -149.6 -68.3 307.0
H13 58.9 36.3 37.7
H14 13.8 -8.8 -12.5
H15 -79.5 162.3 -82.7
H16 21.2 -12.4 -55.5
H17 -94.2 -120.1 157.9
H18 39.7 72.7 -35.3
H19 -88.3 276.1 -48.5
H20 65.7 -116.2 -90.0
H21 -13.3 -117.4 45.6
H22 65.8 -127.6 2.0

Bond to hydrogen, length, relaxed length, force on H away from its neighbour:
C1–H12 0.998 1.077 347.8
C1–H13 1.099 1.079 -61.4
C3–H14 1.096 1.093 10.6
C3–H15 1.041 1.093 195.9
C5–H16 1.093 1.082 -49.3
C6–H17 1.166 1.082 -216.8
C7–H18 1.122 1.092 -80.8
C7–H19 1.013 1.092 288.2
C8–H20 1.158 1.089 -148.4
C8–H21 1.121 1.090 -100.8
C8–H22 1.044 1.090 135.3

CC(C)C[C@H](C=O)c1ccc(C(F)(F)F)cc1

Energy above the relaxed shape: 28.3 kJ/mol

Positions:
C1 -1.147 1.807 2.871
C2 -0.381 1.521 1.586
C3 0.752 2.525 1.411
C4 -1.263 1.604 0.383
C5 -0.713 1.174 -0.938
C6 -1.730 1.200 -2.063
O7 -2.911 1.393 -1.912
C8 -0.047 -0.184 -0.942
C9 1.321 -0.316 -1.176
C10 1.923 -1.566 -1.176
C11 1.153 -2.701 -0.945
C12 1.827 -4.040 -0.967
F13 2.360 -4.301 -2.168
F14 0.989 -5.038 -0.681
F15 2.833 -4.100 -0.083
C16 -0.213 -2.588 -0.717
C17 -0.806 -1.332 -0.717
H18 -1.949 1.084 3.023
H19 -0.488 1.769 3.738
H20 -1.597 2.801 2.836
H21 0.054 0.520 1.662
H22 1.393 2.541 2.293
H23 1.382 2.291 0.553
H24 0.351 3.531 1.271
H25 -1.800 2.525 0.315
H26 -2.170 0.845 0.595
H27 0.047 1.914 -1.210
H28 -1.314 1.008 -3.068
H29 1.920 0.566 -1.355
H30 2.985 -1.661 -1.355
H31 -0.808 -3.472 -0.543
H32 -1.872 -1.246 -0.543

Forces:
C1 -11.0 0.3 -8.7
C2 84.3 48.1 21.0
C3 29.2 3.0 31.4
C4 -346.9 -318.0 82.0
C5 78.8 40.6 -48.3
C6 -12.3 5.3 13.3
O7 3.1 1.3 -1.1
C8 -2.0 -1.4 7.3
C9 -1.0 0.8 0.9
C10 -0.3 -1.9 -0.2
C11 -1.1 2.2 -0.2
C12 0.4 -1.5 1.7
F13 0.7 -0.1 -2.1
F14 -1.3 -0.1 0.5
F15 0.0 1.0 0.5
C16 2.9 -3.0 -0.5
C17 -3.8 3.3 0.2
H18 0.5 0.4 -2.1
H19 2.0 -0.6 -3.8
H20 0.5 -0.2 0.1
H21 -5.6 -0.2 -8.3
H22 5.7 4.6 -1.4
H23 -0.4 -1.4 -0.1
H24 -1.0 -1.1 1.1
H25 0.1 88.2 -13.2
H26 159.6 139.2 -38.3
H27 14.1 -9.1 -33.3
H28 2.1 -2.1 2.3
H29 0.4 1.0 -0.4
H30 0.0 -0.1 0.1
H31 0.2 0.4 -0.3
H32 1.7 0.9 0.0

Bond to hydrogen, length, relaxed length, force on H away from its neighbour:
C1–H18 1.090 1.090 -0.9
C1–H19 1.090 1.090 -1.8
C1–H20 1.092 1.092 -0.4
C2–H21 1.094 1.094 -2.6
C3–H22 1.090 1.090 2.3
C3–H23 1.090 1.090 0.1
C3–H24 1.092 1.092 -0.8
C4–H25 1.068 1.093 76.8
C4–H26 1.202 1.092 -215.2
C5–H27 1.095 1.095 11.9
C6–H28 1.105 1.105 -0.9
C9–H29 1.081 1.081 1.1
C10–H30 1.081 1.081 0.0
C16–H31 1.080 1.080 -0.5
C17–H32 1.084 1.084 -1.6